One bond to hydrogen stretched or pressed: calculated positions (bohr) and forces (hartree/bohr, ±0.00018); atoms in the order of the SMILES, hydrogens last

molecule           bond    relaxed length (bohr)  length (bohr)  force on H, away from its neighbour (hartree/bohr)  energy above the relaxed shape (hartree)
C=CC(=S)CCCl       C6–H14  2.052                  2.257          -0.0521                                             0.0060
CC(=O)OC1C=COC=C1  C6–H15  2.040                  1.878          0.0756                                              0.0056

## C=CC(=S)CCCl

{"atoms": ["C", "C", "C", "S", "C", "C", "Cl", "H", "H", "H", "H", "H", "H", "H"],
 "positions": [[0.735, -2.739, -2.597], [-0.019, -0.379, -3.128], [0.015, 1.726, -1.338], [-1.077, 4.487, -2.179], [0.946, 1.271, 1.316], [-1.217, 0.277, 2.932], [-0.139, -0.438, 6.044], [1.464, -3.272, -0.766], [0.628, -4.202, -4.016], [-0.742, 0.075, -4.985], [1.618, 3.041, 2.111], [2.495, -0.083, 1.336], [-2.013, -1.452, 2.163], [-2.841, 1.832, 3.126]],
 "forces": [[0.0, -0.0002, -0.0004], [-0.0001, 0.0005, 0.0004], [-0.0004, 0.0001, -0.0007], [0.0004, -0.0003, 0.0002], [-0.0017, 0.0017, 0.0007], [-0.034, 0.0336, 0.0055], [-0.0004, 0.0005, -0.0009], [0.0001, -0.0001, 0.0002], [0.0001, 0.0, 0.0001], [0.0, -0.0001, -0.0001], [0.0002, -0.0001, -0.0001], [0.0, -0.0005, 0.0002], [-0.0014, 0.0011, 0.0002], [0.0372, -0.0361, -0.0054]]}

## CC(=O)OC1C=COC=C1

{"atoms": ["C", "C", "O", "O", "C", "C", "C", "O", "C", "C", "H", "H", "H", "H", "H", "H", "H", "H"],
 "positions": [[-2.206, -5.28, -1.53], [-2.29, -2.856, -0.06], [-3.507, -2.51, 1.833], [-0.792, -1.098, -1.117], [-0.714, 1.335, 0.203], [0.38, 3.183, -1.607], [2.632, 4.247, -1.233], [4.117, 3.859, 0.832], [3.128, 2.329, 2.651], [0.902, 1.16, 2.498], [-3.647, -6.553, -0.825], [-2.482, -4.907, -3.532], [-0.35, -6.137, -1.3], [-2.664, 1.773, 0.691], [-0.564, 3.61, -3.173], [3.5, 5.561, -2.525], [4.37, 2.213, 4.261], [0.273, 0.026, 4.072]],
 "forces": [[0.0002, 0.0005, 0.0], [0.0007, -0.0005, -0.0014], [-0.0008, 0.0002, 0.0013], [0.0001, -0.0001, -0.0002], [0.0003, 0.0, 0.0011], [0.0381, -0.0159, 0.0604], [0.0001, -0.0012, 0.0019], [-0.0002, 0.0005, -0.001], [-0.0004, -0.0005, 0.0004], [0.0004, 0.0001, 0.0007], [-0.0002, -0.0002, 0.0001], [0.0, -0.0001, 0.0002], [0.0, 0.0001, -0.0001], [0.0001, 0.0, -0.0002], [-0.0383, 0.0171, -0.0629], [-0.0001, 0.0001, -0.0002], [-0.0001, -0.0001, 0.0], [0.0001, 0.0001, -0.0003]]}